Computed isomers (isolated molecules, 298.15 K):

C8H13NO3 (±2 kJ/mol)

| isomer | enthalpy above the lowest of these (kJ/mol) |
| --- | --- |
| CC(C)(C)/C=N/OC(=O)CC=O | 0.0 |
| CO/C=N/OC(=O)CC1CCC1 | 92.9 |
| C=CCCC(=O)O/N=C/COC | 111.9 |
| COC/C=N\OC(=O)CC1CC1 | 136.9 |

C9H14S2 (±0.9 kJ/mol)

| isomer | enthalpy above the lowest of these (kJ/mol) |
| --- | --- |
| C1C[C@@H]2[C@H]3SCC[C@H]3S[C@@H]2C1 | 0.0 |
| C1C[C@@H]2[C@@H]3SCC[C@H]3S[C@@H]2C1 | 25.4 |
| C1C[C@@H]2[C@H]3SCC[C@@H]3S[C@@H]2C1 | 25.8 |
| C1C[C@@H]2[C@H]3SCC[C@@H]3S[C@H]2C1 | 63.5 |

C6H5N7O2S2 (±1.1 kJ/mol)

| isomer | enthalpy above the lowest of these (kJ/mol) |
| --- | --- |
| CS(=O)(=O)c1ccnc(/N=N/c2nnns2)n1 | 0.0 |
| CS(=O)(=O)c1ccnc(/N=N\c2nnns2)n1 | 25.6 |

C7H12FN5O4S (±1.2 kJ/mol)

| isomer | enthalpy above the lowest of these (kJ/mol) |
| --- | --- |
| CCO[C@@H](CO)[C@@H](N(CF)c1nnns1)[N+](=O)[O-] | 0.0 |
| CCO[C@@H](CO)[C@H](N(CF)c1nnns1)[N+](=O)[O-] | 7.9 |

C5H14NOP (±1.5 kJ/mol)

| isomer | enthalpy above the lowest of these (kJ/mol) |
| --- | --- |
| CN(C)CP(C)(C)=O | 0.0 |
| CP(C)C[C@@H](O)CN | 87.4 |
| COC[C@@H](N)P(C)C | 148.6 |

C9H8N6O (±3 kJ/mol)

| isomer | enthalpy above the lowest of these (kJ/mol) |
| --- | --- |
| O=C(Nc1cncnc1)Nc1cccnn1 | 0.0 |
| CC(=O)c1cc(/C=C\c2nnn[nH]2)ncn1 | 109.2 |
| O[C@@H](c1nn[nH]n1)c1cccc2[nH]ncc12 | 119.4 |

C15H24BrN3O3S (±4 kJ/mol)

| isomer | enthalpy above the lowest of these (kJ/mol) |
| --- | --- |
| CC(=O)N[C@@H]1C[C@H]1SC[C@H]1C[C@@](Br)(OC(N)=O)C[C@H]2[C@@H]1C[C@H]2N | 0.0 |
| CO[C@@H](N)c1sc(NC[C@@H]2CCOCNC2)c(Br)c1CC(C)=O | 133.7 |
| CN(C)c1c(CS[C@@H]2CCOCCO2)[nH]c2c1O[C@H](N)C[C@@H]2Br | 144.1 |

C8H6N2S (±0.9 kJ/mol)

| isomer | enthalpy above the lowest of these (kJ/mol) |
| --- | --- |
| N#C/N=C/C=C/c1cccs1 | 0.0 |
| N#C/N=C\C=C\c1cccs1 | 1.2 |
| N#C/N=C/C=C\c1cccs1 | 16.5 |
| N#C/N=C\C=C/c1cccs1 | 18.1 |